Bonds broken and formed, calculated (isolated molecules, 298.15 K, bond dissociation enthalpies in kJ/mol, ±1.9 kJ/mol)

C=CCOCCO + bromine (BrBr) -> C=CCOCC(O)Br + hydrogen bromide (Br); broken C-H in C=CCOCCO 396.9, Br-Br in bromine (BrBr) 192.5; formed C-Br in C=CCOCC(O)Br 285.3, H-Br in hydrogen bromide (Br) 364.7; ΔH 589.4 - 650.0 = -60.6 kJ/mol

C=CCOCCl + hydrogen peroxide (OO) -> water (O) + C=CCOC(O)Cl; broken H-C in C=CCOCCl 405.9, O-O in hydrogen peroxide (OO) 209.5; formed H-O in water (O) 496.4, C-O in C=CCOC(O)Cl 417.2; ΔH 615.4 - 913.6 = -298.2 kJ/mol

C=CCOCF + water (O) -> C=CCOCO + hydrogen fluoride (F); broken C-F in C=CCOCF 484.7, O-H in water (O) 496.4; formed C-O in C=CCOCO 409.7, F-H in hydrogen fluoride (F) 570.3; ΔH 981.1 - 980.0 = 1.1 kJ/mol